**Bond dissociation enthalpies, computed (gas phase, 298.15 K, machine-learned potential, ±2 kJ/mol)**

CC(C)(C)C1CCN(c2ccccc2)C(=O)C1

| bond | radicals formed | bond dissociation enthalpy (kJ/mol) |
| --- | --- | --- |
| C-C | C[C](C)C + O=C1C[CH]CCN1c1ccccc1 | 348 |
| C-C | [CH3] + C[C](C)C1CCN(c2ccccc2)C(=O)C1 | 362 |
| C-H | CC(C)(C)C1C[CH]N(c2ccccc2)C(=O)C1 + [H] | 382 |
| C-H | CC(C)(C)C1[CH]C(=O)N(c2ccccc2)CC1 + [H] | 386 |
| C-H | CC(C)(C)[C]1CCN(c2ccccc2)C(=O)C1 + [H] | 401 |
| C-H | CC(C)(C)C1[CH]CN(c2ccccc2)C(=O)C1 + [H] | 413 |
| C-H | [CH2]C(C)(C)C1CCN(c2ccccc2)C(=O)C1 + [H] | 425 |
| C-N | CC(C)(C)C1CC[N]C(=O)C1 + [c]1ccccc1 | 437 |
| C-H | CC(C)(C)C1CCN(c2[c]cccc2)C(=O)C1 + [H] | 468 |
| C-H | CC(C)(C)C1CCN(c2c[c]ccc2)C(=O)C1 + [H] | 471 |
| C-H | CC(C)(C)C1CCN(c2cc[c]cc2)C(=O)C1 + [H] | 473 |

CC(C)(C)N1CCC(Br)CC1=O

| bond | radicals formed | bond dissociation enthalpy (kJ/mol) |
| --- | --- | --- |
| C-Br | CC(C)(C)N1CC[CH]CC1=O + [Br] | 293 |
| C-C | [CH3] + C[C](C)N1CCC(Br)CC1=O | 345 |
| C-N | C[C](C)C + O=C1CC(Br)CC[N]1 | 364 |
| C-H | CC(C)(C)N1[CH]CC(Br)CC1=O + [H] | 379 |
| C-H | CC(C)(C)N1CCC(Br)[CH]C1=O + [H] | 395 |
| C-H | CC(C)(C)N1C[CH]C(Br)CC1=O + [H] | 406 |
| C-H | CC(C)(C)N1CC[C](Br)CC1=O + [H] | 408 |
| C-H | [CH2]C(C)(C)N1CCC(Br)CC1=O + [H] | 427 |